Reaction enthalpies from bond strengths, calculated (gas phase, 298.15 K, bond dissociation enthalpies in kJ/mol, machine-learned potential, ±2 kJ/mol):

CSCC=Cc1ccccc1 + OO -> O + CSCC=Cc1cccc(O)c1; broken H-C in CSCC=Cc1ccccc1 470.9, O-O in OO 209.5; formed H-O in O 496.4, C-O in CSCC=Cc1cccc(O)c1 466.3; ΔH 680.4 - 962.7 = -282.3 kJ/mol